Computed forces (±0.009 eV/Å), one bond to hydrogen stretched or pressed. Atoms in the order of the SMILES, hydrogens last

molecule                            bond     relaxed length (Å)  length (Å)  force on H, away from its neighbour (eV/Å)  energy above the relaxed shape (eV)
Nc1ccc(/C=C/[C@H](C=O)c2cccs2)cc1   C14–H28  1.076               0.990       4.019                                       0.159
C=C[C@H](CC#N)O/C=C\S(C)(=O)=O      C1–H14   1.080               1.296       -4.238                                      0.560
C#C/C=C/CO[C@H](C=C)[C@H]1CO1       C9–H20   1.080               0.949       6.803                                       0.389
C=C[C@H](N/C=C/F)c1ccncc1           C10–H22  1.083               0.954       6.584                                       0.374
FC(F)(F)/C=C/[C@H]1C[C@H]1C(F)(F)F  C6–H15   1.082               0.952       6.657                                       0.381
CP(C)(=O)c1ccc(C(F)(F)F)cc1         C6–H21   1.083               1.192       -2.765                                      0.166